**Conformers, computed (gas phase, atoms numbered as in the SMILES, hydrogens last, ±0.1 kcal/mol)**

**CC(C)[C@H]1NC(=O)[C@H]1c1ccc(N)cc1**

conformer,shape,energy above the lowest (kcal/mol)
1,C1-C2-C4-N5 59°; C6-C8-C9-C10 -153°; C11-C12-N13-H28 -156°,0.00
2,C1-C2-C4-N5 82°; C6-C8-C9-C10 169°; C11-C12-N13-H28 27°,1.73
3,C1-C2-C4-N5 -55°; C6-C8-C9-C10 7°; C11-C12-N13-H28 -156°,2.80
4,C1-C2-C4-N5 178°; C6-C8-C9-C10 8°; C11-C12-N13-H28 156°,2.93

**CC(C)[C@H]1NC(=O)[C@@H]1c1ccc(N)cc1**

conformer,shape,energy above the lowest (kcal/mol)
1,C1-C2-C4-N5 65°; C6-C8-C9-C10 -34°; C11-C12-N13-H28 156°,0.00
2,C1-C2-C4-N5 64°; C6-C8-C9-C10 -35°; C11-C12-N13-H28 -27°,0.20
3,C1-C2-C4-N5 -176°; C6-C8-C9-C10 154°; C11-C12-N13-H28 -27°,1.06
4,C1-C2-C4-N5 -52°; C6-C8-C9-C10 173°; C11-C12-N13-H28 -27°,1.42

**C#CCC/N=C(/CC#CC)OC**

conformer,shape,energy above the lowest (kcal/mol)
1,C2-C3-C4-N5 -180°; C3-C4-N5-C6 -179°; N5-C6-C7-C8 -110°; N5-C6-O11-C12 -170°,0.00
2,C2-C3-C4-N5 -176°; C3-C4-N5-C6 -84°; N5-C6-C7-C8 -112°; N5-C6-O11-C12 -166°,0.30
3,C2-C3-C4-N5 -176°; C3-C4-N5-C6 -84°; N5-C6-C7-C8 -112°; N5-C6-O11-C12 -165°,0.31
4,C2-C3-C4-N5 175°; C3-C4-N5-C6 85°; N5-C6-C7-C8 -110°; N5-C6-O11-C12 -171°,0.65
5,C2-C3-C4-N5 176°; C3-C4-N5-C6 85°; N5-C6-C7-C8 -110°; N5-C6-O11-C12 -172°,0.65

**C#CCC/N=C(\CC#CC)OC**

conformer,shape,energy above the lowest (kcal/mol)
1,C2-C3-C4-N5 67°; C3-C4-N5-C6 -110°; N5-C6-C7-C8 -76°; N5-C6-O11-C12 1°,0.00
2,C2-C3-C4-N5 179°; C3-C4-N5-C6 174°; N5-C6-C7-C8 -77°; N5-C6-O11-C12 2°,0.69
3,C2-C3-C4-N5 -179°; C3-C4-N5-C6 -171°; N5-C6-C7-C8 79°; N5-C6-O11-C12 -2°,0.70
4,C2-C3-C4-N5 65°; C3-C4-N5-C6 -136°; N5-C6-C7-C8 72°; N5-C6-O11-C12 -3°,0.94

**CCC(C)(C)[C@]1([Si](C)(C)C)CC[C@H](C#N)[C@H](N)S1**

conformer,shape,energy above the lowest (kcal/mol)
1,C1-C2-C3-C4 -41°; C2-C3-C6-Si7 77°; C3-C6-Si7-C8 -170°; C13-C16-N17-H45 -67°; C3 on C6 equatorial; Si7 on C6 axial; C14 on C13 axial; N17 on C16 equatorial,0.00
2,C1-C2-C3-C4 43°; C2-C3-C6-Si7 -74°; C3-C6-Si7-C8 -78°; C13-C16-N17-H45 176°,0.98
3,C1-C2-C3-C4 -74°; C2-C3-C6-Si7 -77°; C3-C6-Si7-C8 171°; C13-C16-N17-H45 66°; C3 on C6 axial; Si7 on C6 axial; C14 on C13 equatorial; N17 on C16 axial,1.24
4,C1-C2-C3-C4 65°; C2-C3-C6-Si7 -157°; C3-C6-Si7-C8 74°; C13-C16-N17-H45 175°; C3 on C6 equatorial; Si7 on C6 axial; C14 on C13 axial; N17 on C16 equatorial,2.16
5,C1-C2-C3-C4 170°; C2-C3-C6-Si7 -38°; C3-C6-Si7-C8 -54°; C13-C16-N17-H45 175°,3.59

**CCC(C)(C)[C@]1([Si](C)(C)C)CC[C@@H](C#N)[C@H](N)S1**

conformer,shape,energy above the lowest (kcal/mol)
1,C1-C2-C3-C4 44°; C2-C3-C6-Si7 -74°; C3-C6-Si7-C8 47°; C13-C16-N17-H45 -70°,0.00
2,C1-C2-C3-C4 -179°; C2-C3-C6-Si7 163°; C3-C6-Si7-C8 -85°; C13-C16-N17-H45 -72°; C3 on C6 equatorial; Si7 on C6 axial; C14 on C13 equatorial; N17 on C16 equatorial,0.56
3,C1-C2-C3-C4 -47°; C2-C3-C6-Si7 -48°; C3-C6-Si7-C8 -168°; C13-C16-N17-H45 65°,1.92
4,C1-C2-C3-C4 -50°; C2-C3-C6-Si7 -166°; C3-C6-Si7-C8 -167°; C13-C16-N17-H45 -179°,2.11